**Geometry (computed, isolated molecules, Å, at the energy minimum)**

**CC(=O)[C@@]1(OCn2cc(CCO)nn2)OCCC[C@H]1/C(Cl)=N/O, C13H19ClN4O5**

42
CC(=O)[C@@]1(OCn2cc(CCO)nn2)OCCC[C@H]1/C(Cl)=N/O
C -0.0789 -3.9212 0.6500
C -0.3210 -2.4464 0.6168
O -1.3461 -1.9265 1.0046
C 0.8370 -1.5341 0.1794
O 1.4665 -1.0168 1.3676
C 0.7378 -0.4634 2.4299
N 0.1514 0.8252 2.1376
C -1.1486 1.1455 1.9277
C -1.1246 2.4777 1.6023
C -2.2228 3.3980 1.1979
C -2.2622 3.5671 -0.3179
O -3.2853 4.4554 -0.7325
N 0.1777 2.8937 1.6279
N 0.9433 1.8940 1.9544
O 1.7973 -2.3262 -0.4227
C 2.9686 -1.6268 -0.8669
C 2.6154 -0.5195 -1.8368
C 1.6066 0.4186 -1.1894
C 0.3791 -0.3751 -0.7239
C -0.4485 -0.8513 -1.8848
Cl -1.1719 0.3987 -2.8384
N -0.6262 -2.0849 -2.1251
O -1.4473 -2.3301 -3.2162
H 0.7969 -4.1319 1.2636
H -0.9577 -4.4173 1.0497
H 0.1475 -4.2702 -0.3548
H -0.0704 -1.1071 2.7693
H 1.4723 -0.3226 3.2166
H -1.9333 0.4141 1.9945
H -2.0584 4.3708 1.6645
H -3.1853 3.0209 1.5416
H -2.4835 2.6112 -0.7909
H -1.2821 3.8955 -0.6729
H -3.0454 5.3396 -0.4495
H 3.5842 -2.3932 -1.3298
H 3.4947 -1.2254 0.0006
H 2.2022 -0.9518 -2.7504
H 3.5221 0.0223 -2.1069
H 1.2922 1.2036 -1.8751
H 2.0461 0.9034 -0.3172
H -0.2745 0.2767 -0.1472
H -1.4651 -3.2900 -3.2470

Rotational constants (GHz): 0.318, 0.202, 0.162

**CC(=O)[C@@]1(OCn2cc(CCO)nn2)OCCC[C@H]1/C(Cl)=N\O, C13H19ClN4O5**

42
CC(=O)[C@@]1(OCn2cc(CCO)nn2)OCCC[C@H]1/C(Cl)=N\O
C -1.6358 -0.9530 1.3373
C -0.3973 -0.4681 0.6546
O 0.4723 -1.2010 0.2346
C -0.1468 1.0596 0.5329
O 0.2957 1.4077 -0.7750
C -0.6505 1.2837 -1.8079
N -0.8855 -0.0880 -2.1752
C -0.0160 -0.9931 -2.6748
C -0.6686 -2.1968 -2.5721
C -0.1858 -3.5755 -2.8613
C 0.9503 -3.9827 -1.9224
O 0.5574 -4.0126 -0.5704
N -1.8950 -1.9608 -2.0186
N -2.0199 -0.6912 -1.7703
O -1.3243 1.7197 0.8653
C -1.2244 3.1495 0.8308
C -0.1673 3.6638 1.7843
C 1.1697 2.9782 1.5164
C 1.0562 1.4485 1.4193
C 1.0640 0.7538 2.7521
Cl -0.1349 1.1399 3.9409
N 1.9060 -0.1162 3.1550
O 2.8737 -0.3973 2.1928
H -1.6134 -0.6458 2.3832
H -1.6799 -2.0351 1.2596
H -2.5111 -0.5003 0.8796
H -0.2271 1.8205 -2.6518
H -1.6214 1.6890 -1.5293
H 0.9675 -0.7192 -3.0097
H -1.0219 -4.2609 -2.7323
H 0.1628 -3.6537 -3.8933
H 1.2788 -4.9903 -2.1743
H 1.8028 -3.3094 -2.0657
H 0.4746 -3.1039 -0.2543
H -2.2164 3.5032 1.0982
H -1.0030 3.4716 -0.1902
H -0.4918 3.4978 2.8080
H -0.0622 4.7404 1.6420
H 1.8992 3.2381 2.2833
H 1.5647 3.3284 0.5624
H 1.9264 1.0563 0.8979
H 3.3783 -1.0947 2.6186

Rotational constants (GHz): 0.415, 0.187, 0.155

**CC(=O)N[C@@]12SC[C@@](O)(C(N)=O)C[C@@H]1[C@@]2(NC#N)S(N)(=O)=O, C10H15N5O5S2**

37
CC(=O)N[C@@]12SC[C@@](O)(C(N)=O)C[C@@H]1[C@@]2(NC#N)S(N)(=O)=O
C -4.3349 -1.5045 -0.2643
C -2.8489 -1.5203 -0.4699
O -2.2216 -2.5325 -0.7533
N -2.2128 -0.3369 -0.2821
C -0.7925 -0.2544 -0.2935
S -0.0600 -0.3032 -1.9262
C 0.6457 1.3576 -1.9715
C 1.6331 1.6422 -0.8417
O 2.7042 0.7275 -0.9823
C 2.1167 3.0908 -1.0852
N 3.3773 3.1905 -1.5462
O 1.3737 4.0388 -0.9074
C 0.9501 1.6101 0.5307
C -0.1499 0.5936 0.7735
C 0.0242 -0.9048 0.8293
N 1.2569 -1.5469 0.4712
C 2.3718 -1.1583 1.1086
N 3.3547 -0.8108 1.6206
S -0.7375 -1.7808 2.1922
N -0.9027 -3.3141 1.7070
O 0.2330 -1.7698 3.2345
O -2.0376 -1.2246 2.3822
H -4.7883 -2.2624 -0.8945
H -4.5264 -1.7523 0.7798
H -4.7711 -0.5313 -0.4780
H -2.7301 0.4410 0.0867
H 1.1639 1.4173 -2.9288
H -0.1459 2.1043 -1.9559
H 3.1299 0.5913 -0.1267
H 3.7374 4.0986 -1.7734
H 3.9234 2.3621 -1.6895
H 1.7103 1.5173 1.3091
H 0.4962 2.5931 0.6506
H -0.8752 0.9297 1.5071
H 1.3805 -1.6095 -0.5373
H -0.0147 -3.7947 1.6820
H -1.4329 -3.3938 0.8424

Rotational constants (GHz): 0.423, 0.201, 0.164

**CC(=O)N[C@@]12SC[C@@](O)(C(N)=O)C[C@@H]1[C@]2(NC#N)S(N)(=O)=O, C10H15N5O5S2**

37
CC(=O)N[C@@]12SC[C@@](O)(C(N)=O)C[C@@H]1[C@]2(NC#N)S(N)(=O)=O
C 0.0548 -2.3350 -3.6638
C -0.1726 -1.7657 -2.2885
O -0.8310 -2.3310 -1.4386
N 0.4634 -0.5754 -2.0426
C 0.2862 0.1096 -0.8077
S -1.1675 1.1384 -0.6686
C -2.1179 0.0410 0.4103
C -1.4825 -0.0455 1.7979
O -1.5450 1.2084 2.4407
C -2.3760 -1.0117 2.6018
N -3.1448 -0.4182 3.5358
O -2.4026 -2.2011 2.3474
C -0.0605 -0.6461 1.7508
C 0.7326 -0.5900 0.4509
C 1.5694 0.5432 -0.1042
N 2.7902 0.1479 -0.7672
C 3.0347 0.8136 -1.9108
N 3.1287 1.3717 -2.9252
S 1.7788 2.1564 0.6738
N 1.4260 3.2849 -0.4310
O 0.8411 2.3043 1.7373
O 3.1781 2.2403 0.9301
H 0.4041 -1.5922 -4.3774
H -0.8725 -2.7781 -4.0136
H 0.8011 -3.1243 -3.5892
H 0.8503 -0.0663 -2.8199
H -2.1846 -0.9399 -0.0552
H -3.1059 0.4909 0.4960
H -0.7878 1.7374 2.1606
H -3.7323 -0.9991 4.1042
H -2.9848 0.5458 3.7624
H 0.5144 -0.2115 2.5674
H -0.1829 -1.7085 1.9529
H 1.2150 -1.5305 0.2182
H 3.5878 0.1203 -0.1450
H 2.0525 3.2954 -1.2261
H 0.4418 3.3204 -0.6638

Rotational constants (GHz): 0.349, 0.237, 0.166

**CC(=O)N[C@@]12SC[C@@](O)(C(N)=O)C[C@H]1[C@@]2(NC#N)S(N)(=O)=O, C10H15N5O5S2**

37
CC(=O)N[C@@]12SC[C@@](O)(C(N)=O)C[C@H]1[C@@]2(NC#N)S(N)(=O)=O
C 0.1919 -3.5099 -1.4555
C 0.5325 -2.2346 -0.7293
O 1.6505 -1.7444 -0.7859
N -0.4978 -1.7143 -0.0164
C -0.5601 -0.5740 0.8578
S 0.3394 -0.6629 2.3938
C 1.9098 -0.0216 1.6388
C 1.8766 1.1941 0.6654
O 1.6732 2.3586 1.4282
C 3.2634 1.3208 0.0069
N 3.6586 0.3060 -0.7734
O 3.9198 2.3328 0.2067
C 0.7714 1.1824 -0.4548
C -0.4114 0.8672 0.3978
C -1.7788 0.2863 0.4723
N -2.6257 0.7696 1.5138
C -3.1297 2.0067 1.4530
N -3.5474 3.0873 1.3714
S -2.6744 -0.2076 -1.0161
N -3.7495 0.9696 -1.2778
O -1.7724 -0.1922 -2.1156
O -3.4147 -1.3777 -0.6537
H -0.8689 -3.5901 -1.6814
H 0.7672 -3.5457 -2.3749
H 0.4862 -4.3539 -0.8326
H -1.3566 -2.2404 -0.0634
H 2.5102 0.2900 2.4923
H 2.3759 -0.8740 1.1607
H 2.4686 2.8955 1.2688
H 3.0745 -0.5045 -0.9164
H 4.5515 0.3792 -1.2252
H 0.7519 2.1848 -0.8790
H 0.9467 0.4464 -1.2310
H -0.3428 1.4812 1.2899
H -3.1427 0.0867 2.0433
H -3.3533 1.8487 -1.5764
H -4.4936 1.0538 -0.6023

Rotational constants (GHz): 0.360, 0.215, 0.173

**Cc1cnncc1/C=N\OP(C)C, C8H12N3OP**

25
Cc1cnncc1/C=N\OP(C)C
C -0.8893 -1.8735 -0.8803
C 0.5569 -2.0410 -0.5393
C 1.0569 -3.3034 -0.1951
N 2.3214 -3.5773 0.0960
N 3.2245 -2.5950 0.0524
C 2.8206 -1.3747 -0.2719
C 1.4961 -1.0220 -0.5603
C 1.2091 0.3802 -0.9162
N 0.3469 1.1658 -0.3911
O -0.3617 0.5321 0.6422
P -1.5140 1.4772 1.4042
C -0.5668 2.9876 1.7913
C -2.4806 2.0985 -0.0147
H -1.2691 -2.7753 -1.3572
H -1.0425 -1.0280 -1.5476
H -1.4697 -1.6882 0.0227
H 0.3896 -4.1556 -0.1587
H 3.6033 -0.6266 -0.2943
H 1.8116 0.8530 -1.6833
H -0.1120 3.4245 0.9044
H 0.2042 2.7557 2.5240
H -1.2543 3.7059 2.2399
H -3.1884 2.8395 0.3596
H -1.8432 2.5577 -0.7685
H -3.0497 1.2829 -0.4582

Rotational constants (GHz): 1.611, 0.374, 0.344